**Enthalpies of isomers, computed (isolated molecules, 298.15 K, ±0.9 kJ/mol)**

**C12H22O**

isomer                          ΔH relative to the lowest isomer listed (kJ/mol)
C=CO[C@@H](/C=C/C(C)(C)C)C(C)C  0
C=CO[C@@H](/C=C\C(C)(C)C)C(C)C  19

**C11H17Br**

isomer                               ΔH relative to the lowest isomer listed (kJ/mol)
C=C[C@@H]1C[C@H](C2CC2)CC[C@H]1Br    0
C=C[C@@H]1C[C@H](C2CC2)CC[C@@H]1Br   0
C=C[C@@H]1C[C@@H](C2CC2)CC[C@H]1Br   5
C=C[C@@H]1C[C@@H](C2CC2)CC[C@@H]1Br  7

**C6H8BrN3OS**

isomer                  ΔH relative to the lowest isomer listed (kJ/mol)
CC(C)O/N=C(\Br)c1ncns1  0
CC(C)O/N=C(/Br)c1ncns1  6